# Calculated vibrations (gas phase, harmonic)

## NCc1c[nH]c(Cc2ccccc2)n1, C11H13N3

Frequencies (harmonic, cm-1): 8, 19, 63, 69, 126, 185, 229, 254, 292, 327, 387, 410, 430, 484, 545, 591, 628, 648, 667, 709, 720, 736, 770, 792, 837, 863, 891, 929, 934, 944, 991, 1001, 1008, 1017, 1021, 1050, 1100, 1108, 1112, 1153, 1173, 1194, 1200, 1230, 1254, 1306, 1318, 1339, 1364, 1367, 1385, 1399, 1476, 1486, 1491, 1495, 1534, 1569, 1611, 1633, 1655, 1670, 3051, 3052, 3098, 3102, 3173, 3173, 3188, 3197, 3209, 3274, 3489, 3570, 3656
Zero-point energy: 595 kJ/mol
Entropy at 298.15 K (vibrations below 60 cm^-1 counted as 60): 466.3 J/(mol K)
Rotational constants (GHz): 2.125, 0.303, 0.301

## CC(=O)c1nnc(P(C)C)n1C(F)(F)F, C7H9F3N3OP

Frequencies (harmonic, cm-1): 16, 55, 69, 90, 106, 131, 153, 161, 178, 183, 210, 227, 256, 278, 299, 326, 353, 432, 464, 490, 539, 561, 602, 614, 687, 696, 706, 723, 733, 782, 842, 895, 928, 966, 977, 1013, 1048, 1073, 1080, 1187, 1234, 1264, 1315, 1323, 1338, 1347, 1395, 1428, 1452, 1460, 1465, 1468, 1475, 1477, 1482, 1525, 1766, 3040, 3044, 3060, 3127, 3134, 3136, 3147, 3153, 3175
Zero-point energy: 439 kJ/mol
Entropy at 298.15 K (vibrations below 60 cm^-1 counted as 60): 526.1 J/(mol K)
Rotational constants (GHz): 0.877, 0.435, 0.323

## CS(=O)(=O)C(=O)c1ncon1, C4H4N2O4S

Frequencies (harmonic, cm-1): 39, 54, 112, 156, 199, 217, 230, 272, 336, 348, 469, 533, 564, 630, 632, 753, 769, 912, 935, 950, 974, 977, 980, 1031, 1122, 1186, 1303, 1354, 1390, 1395, 1453, 1458, 1496, 1572, 1780, 3069, 3174, 3194, 3284
Zero-point energy: 247 kJ/mol
Entropy at 298.15 K (vibrations below 60 cm^-1 counted as 60): 420.6 J/(mol K)
Rotational constants (GHz): 2.236, 0.689, 0.590

## O=CN1CC[C@H](Br)C1, C5H8BrNO

Frequencies (harmonic, cm-1): 23, 123, 187, 217, 278, 318, 351, 504, 553, 700, 751, 854, 894, 938, 958, 999, 1029, 1064, 1091, 1189, 1198, 1224, 1240, 1267, 1308, 1331, 1359, 1372, 1416, 1451, 1486, 1515, 1529, 1746, 2984, 3030, 3046, 3051, 3108, 3127, 3143, 3155
Zero-point energy: 342 kJ/mol
Entropy at 298.15 K (vibrations below 60 cm^-1 counted as 60): 376.0 J/(mol K)
Rotational constants (GHz): 2.763, 0.805, 0.717

## C[Si](C)(C)[C@H](O)[C@H](O)CO, C6H16O3Si

Frequencies (harmonic, cm-1): 45, 82, 100, 127, 136, 156, 163, 168, 182, 197, 210, 220, 255, 271, 292, 340, 373, 467, 479, 532, 616, 646, 680, 703, 708, 739, 767, 785, 863, 865, 870, 892, 967, 1052, 1076, 1106, 1125, 1180, 1238, 1259, 1277, 1288, 1289, 1296, 1332, 1385, 1396, 1412, 1457, 1461, 1462, 1467, 1470, 1472, 1479, 1519, 2963, 3011, 3025, 3029, 3030, 3033, 3089, 3108, 3108, 3111, 3112, 3118, 3124, 3780, 3794, 3870
Zero-point energy: 578 kJ/mol
Entropy at 298.15 K (vibrations below 60 cm^-1 counted as 60): 494.8 J/(mol K)
Rotational constants (GHz): 1.630, 0.695, 0.629

## C[Si](C)(C)[C@H](O)[C@@H](O)CO, C6H16O3Si

Frequencies (harmonic, cm-1): 31, 69, 100, 135, 146, 150, 169, 177, 185, 197, 206, 233, 267, 294, 302, 355, 389, 456, 559, 631, 666, 680, 686, 703, 712, 762, 783, 809, 851, 867, 872, 887, 949, 972, 1058, 1091, 1111, 1189, 1211, 1266, 1286, 1287, 1294, 1307, 1372, 1392, 1409, 1415, 1437, 1457, 1462, 1465, 1469, 1473, 1482, 1502, 2973, 3026, 3029, 3030, 3031, 3045, 3107, 3108, 3110, 3111, 3112, 3118, 3124, 3730, 3758, 3822
Zero-point energy: 580 kJ/mol
Entropy at 298.15 K (vibrations below 60 cm^-1 counted as 60): 490.4 J/(mol K)
Rotational constants (GHz): 1.794, 0.673, 0.645